Calculated conformers (isolated molecules, atoms numbered as in the SMILES, hydrogens last, ±0.1 kcal/mol)

**COC[P@@](C)[C@@]1(OC)CN[C@@H]2CCC[C@]21NN**

conformer  shape                                                                                                                          energy above the lowest (kcal/mol)
1          C1-O2-C3-P4 -70°; O2-C3-P4-C5 126°; C3-P4-C6-O7 -71°; P4-C6-O7-C8 64°; C14-C15-N16-N17 67°; hydrogen bond N17-H···O7 2.10 Å    0.00
2          C1-O2-C3-P4 -178°; O2-C3-P4-C5 113°; C3-P4-C6-O7 -69°; P4-C6-O7-C8 65°; C14-C15-N16-N17 62°; hydrogen bond N17-H···O7 2.18 Å   1.00
3          C1-O2-C3-P4 174°; O2-C3-P4-C5 -38°; C3-P4-C6-O7 -69°; P4-C6-O7-C8 92°; C14-C15-N16-N17 58°; hydrogen bond N17-H···O7 2.21 Å    1.15
4          C1-O2-C3-P4 -178°; O2-C3-P4-C5 67°; C3-P4-C6-O7 -41°; P4-C6-O7-C8 -60°; C14-C15-N16-N17 69°                                    1.59
5          C1-O2-C3-P4 179°; O2-C3-P4-C5 -49°; C3-P4-C6-O7 -174°; P4-C6-O7-C8 132°; C14-C15-N16-N17 65°; hydrogen bond N17-H···O7 2.16 Å  2.88

**COC[P@@](C)[C@@]12CCC[C@@]13C[C@@H](C)C[C@@H](OC)[C@H]3CC2**

conformer  shape                                                                                                                                                                               energy above the lowest (kcal/mol)
1          C1-O2-C3-P4 -73°; O2-C3-P4-C5 170°; C3-P4-C6-C7 -40°; C14-C15-O16-C17 -69°; C9 on C10 axial; C6 on C10 equatorial; C13 on C12 equatorial; O16 on C15 equatorial; C19 on C18 axial   0.00
2          C1-O2-C3-P4 -179°; O2-C3-P4-C5 177°; C3-P4-C6-C7 -36°; C14-C15-O16-C17 -72°; C9 on C10 axial; C6 on C10 equatorial; C13 on C12 equatorial; O16 on C15 equatorial; C19 on C18 axial  0.29
3          C1-O2-C3-P4 80°; O2-C3-P4-C5 71°; C3-P4-C6-C7 62°; C14-C15-O16-C17 -168°; C9 on C10 axial; C6 on C10 equatorial; C13 on C12 equatorial; O16 on C15 equatorial; C19 on C18 axial     0.43
4          C1-O2-C3-P4 176°; O2-C3-P4-C5 -60°; C3-P4-C6-C7 58°; C14-C15-O16-C17 -69°; C9 on C10 axial; C6 on C10 equatorial; C13 on C12 equatorial; O16 on C15 equatorial; C19 on C18 axial    0.70
5          C1-O2-C3-P4 77°; O2-C3-P4-C5 89°; C3-P4-C6-C7 -46°; C14-C15-O16-C17 -169°; C9 on C10 axial; C6 on C10 equatorial; C13 on C12 equatorial; O16 on C15 equatorial; C19 on C18 axial    0.86

**COC[P@@](C)[C@@]12CCC[C@@]13C[C@H](C)C[C@H](OC)[C@@H]3CC2**

conformer  shape                                                                        energy above the lowest (kcal/mol)
1          C1-O2-C3-P4 180°; O2-C3-P4-C5 -42°; C3-P4-C6-C7 -44°; C14-C15-O16-C17 67°    0.00
2          C1-O2-C3-P4 -178°; O2-C3-P4-C5 73°; C3-P4-C6-C7 -40°; C14-C15-O16-C17 67°    0.54
3          C1-O2-C3-P4 178°; O2-C3-P4-C5 -51°; C3-P4-C6-C7 67°; C14-C15-O16-C17 67°     1.11
4          C1-O2-C3-P4 -178°; O2-C3-P4-C5 178°; C3-P4-C6-C7 -35°; C14-C15-O16-C17 145°  1.39
5          C1-O2-C3-P4 112°; O2-C3-P4-C5 -43°; C3-P4-C6-C7 -44°; C14-C15-O16-C17 68°    1.96

**COC[P@@](C)[C@@]12CCC[C@]13C[C@@H](C)C[C@@H](OC)[C@H]3CC2**

conformer  shape                                                                        energy above the lowest (kcal/mol)
1          C1-O2-C3-P4 174°; O2-C3-P4-C5 -48°; C3-P4-C6-C7 -12°; C14-C15-O16-C17 -170°  0.00
2          C1-O2-C3-P4 -67°; O2-C3-P4-C5 166°; C3-P4-C6-C7 -9°; C14-C15-O16-C17 -169°   0.43
3          C1-O2-C3-P4 84°; O2-C3-P4-C5 67°; C3-P4-C6-C7 -15°; C14-C15-O16-C17 -170°    0.63
4          C1-O2-C3-P4 175°; O2-C3-P4-C5 63°; C3-P4-C6-C7 -13°; C14-C15-O16-C17 -170°   1.21
5          C1-O2-C3-P4 176°; O2-C3-P4-C5 -39°; C3-P4-C6-C7 99°; C14-C15-O16-C17 -69°    1.28

**COC[P@@](C)[C@@]12CCC[C@]13C[C@H](C)C[C@@H](OC)[C@@H]3CC2**

conformer  shape                                                                                                                                                                          energy above the lowest (kcal/mol)
1          C1-O2-C3-P4 176°; O2-C3-P4-C5 -60°; C3-P4-C6-C7 54°; C14-C15-O16-C17 -167°; C9 on C10 axial; C6 on C10 equatorial; C13 on C12 equatorial; O16 on C15 axial; C19 on C18 axial   0.00
2          C1-O2-C3-P4 177°; O2-C3-P4-C5 -60°; C3-P4-C6-C7 53°; C14-C15-O16-C17 -163°; C9 on C10 axial; C6 on C10 equatorial; C13 on C12 equatorial; O16 on C15 axial; C19 on C18 axial   0.01
3          C1-O2-C3-P4 177°; O2-C3-P4-C5 -42°; C3-P4-C6-C7 -27°; C14-C15-O16-C17 -162°; C9 on C10 axial; C6 on C10 equatorial; C13 on C12 equatorial; O16 on C15 axial; C19 on C18 axial  1.08
4          C1-O2-C3-P4 180°; O2-C3-P4-C5 158°; C3-P4-C6-C7 60°; C14-C15-O16-C17 -164°; C9 on C10 axial; C6 on C10 equatorial; C13 on C12 equatorial; O16 on C15 axial; C19 on C18 axial   1.12
5          C1-O2-C3-P4 176°; O2-C3-P4-C5 -41°; C3-P4-C6-C7 -27°; C14-C15-O16-C17 -76°; C9 on C10 axial; C6 on C10 equatorial; C13 on C12 equatorial; O16 on C15 axial; C19 on C18 axial   1.33

**COC[P@@](C)[C@@H]1C[C@@H]1C(F)F**

conformer  shape                                                                      energy above the lowest (kcal/mol)
1          C1-O2-C3-P4 -178°; O2-C3-P4-C5 -50°; C3-P4-C6-C7 163°; C7-C8-C9-F10 91°    0.00
2          C1-O2-C3-P4 78°; O2-C3-P4-C5 74°; C3-P4-C6-C7 165°; C7-C8-C9-F10 -151°     1.63
3          C1-O2-C3-P4 178°; O2-C3-P4-C5 70°; C3-P4-C6-C7 163°; C7-C8-C9-F10 91°      1.69
4          C1-O2-C3-P4 -75°; O2-C3-P4-C5 -169°; C3-P4-C6-C7 178°; C7-C8-C9-F10 -156°  2.51